**Calculated bond lengths and angles (isolated molecules, atoms numbered as in the SMILES, hydrogens last)**

**CO[C@H](C=O)/C=C\c1ccncc1**

bond: length (Å)
C1-O2: 1.415
O2-C3: 1.412
C3-C4: 1.521
C4=O5: 1.204
C3-C6: 1.501
C6=C7: 1.338
C7-C8: 1.471
C8:C9: 1.395
C9:C10: 1.391
C10:N11: 1.334
N11:C12: 1.337
C12:C13: 1.387
C13:C8: 1.397

angle: value (degrees)
C1-O2-C3: 112.4
O2-C3-C4: 105.3
O2-C3-C6: 111.3
C4-C3-C6: 111.2
C3-C4-O5: 123.4
C3-C6-C7: 126.9
C6-C7-C8: 126.8
C7-C8-C9: 123.1
C7-C8-C13: 119.6
C9-C8-C13: 117.2
C8-C9-C10: 118.9
C9-C10-N11: 124.2
C10-N11-C12: 116.6
N11-C12-C13: 123.8

**CO/C=C/[C@H](C=O)C1CC1**

bond: length (Å)
C1-O2: 1.416
O2-C3: 1.350
C3=C4: 1.337
C4-C5: 1.505
C5-C6: 1.517
C6=O7: 1.206
C5-C8: 1.505
C8-C9: 1.498
C9-C10: 1.506
C10-C8: 1.499

angle: value (degrees)
C1-O2-C3: 115.7
O2-C3-C4: 127.9
C3-C4-C5: 121.7
C4-C5-C6: 107.5
C4-C5-C8: 113.0
C6-C5-C8: 112.0
C5-C6-O7: 124.6
C5-C8-C9: 118.5
C5-C8-C10: 119.1
C9-C8-C10: 60.3
C8-C9-C10: 59.8
C9-C10-C8: 59.8